Electron affinities of radicals (computed, isolated molecules, 298.15 K, ±0.7 kcal/mol)

radical	anion	electron affinity (kcal/mol)
CSC1CC(N(C)c2ccno2)CC[C]1C(N)=O	CSC1CC(N(C)c2ccno2)CC[C-]1C(N)=O	46.8
CSC1CC(N(C)c2ccno2)CCC1C([NH])=O	CSC1CC(N(C)c2ccno2)CCC1C([NH-])=O	78.0